Bond dissociation enthalpies of C[Si](C)(C)C=COP(=O)(O)O (calculated, isolated molecules, 298.15 K, machine-learned potential, ±2 kJ/mol)

bond  radicals formed                                     bond dissociation enthalpy (kJ/mol)
O-P   C[Si](C)(C)C=CO[P](=O)O + [OH] (hydroxyl radical)   515
O-H   C[Si](C)(C)C=COP([O])(=O)O + [H] (hydrogen atom)    482
C-H   C[Si](C)(C)C=[C]OP(=O)(O)O + [H] (hydrogen atom)    457
C-Si  C[Si](C)C + [CH]=COP(=O)(O)O                        449
C-H   C[Si](C)(C)[C]=COP(=O)(O)O + [H] (hydrogen atom)    445
C-O   [CH]=C[Si](C)(C)C + [O]P(=O)(O)O                    432
C-H   [CH2][Si](C)(C)C=COP(=O)(O)O + [H] (hydrogen atom)  425
C-Si  [CH3] (methyl radical) + C[Si](C)C=COP(=O)(O)O      383
O-P   C[Si](C)(C)C=C[O] + O=[P](O)O                       370